Bond dissociation enthalpy by substituent (calculated, gas phase, 298.15 K, machine-learned potential, ±2 kJ/mol)

| substituent | molecule | product | bond dissociation enthalpy (kJ/mol) |
| --- | --- | --- | --- |
| carboxy | CCCCCCC(=O)O | CC[CH]CCCC(=O)O + [H] | 412 |
| benzyl | CCCCCCCc1ccccc1 | CC[CH]CCCCc1ccccc1 + [H] | 413 |
| fluoro | CCCCCCF | CC[CH]CCCF + [H] | 414 |
| methylthio | CCCCCCSC | CC[CH]CCCSC + [H] | 414 |
| ethynyl | C#CCCCCCC | C#CCCC[CH]CC + [H] | 414 |
| methoxycarbonyl | CCCCCCC(=O)OC | CC[CH]CCCC(=O)OC + [H] | 415 |
| dimethylamino | CCCCCCN(C)C | CC[CH]CCCN(C)C + [H] | 414 |
| bromo | CCCCCCBr | CC[CH]CCCBr + [H] | 414 |
| phenyl | CCCCCCc1ccccc1 | CC[CH]CCCc1ccccc1 + [H] | 414 |
| isopropyl | CCCCCCC(C)C | CC[CH]CCCC(C)C + [H] | 413 |
| nitro | CCCCCC[N+](=O)[O-] | CC[CH]CCC[N+](=O)[O-] + [H] | 413 |
| H | hexane, CCCCCC | CC[CH]CCC + [H] | 414 |